Molecules in contact, calculated (isolated molecules, best geometry found, against the relaxed molecules far apart, ±0.1 kcal/mol)

| pair | energy gained on contact (kcal/mol) |
| --- | --- |
| C/C=N/N with C#N (hydrogen cyanide) | 6.3 |
| C=O (formaldehyde) with Cc1ccccc1 (toluene) | 3.3 |
| SC#CCCl with NC=O (formamide) | 10.1 |
| C[SiH2]OCBr with O (water) | 4.6 |